## Computed reaction enthalpies from bond strengths (isolated molecules, 298.15 K, bond dissociation enthalpies in kJ/mol, from a machine-learned potential, ±1.7 kJ/mol)

FCBr + ClCl -> Cl + FC(Cl)Br: ΔH -110.8 kJ/mol
  broken: H-C in FCBr 416.6, Cl-Cl in ClCl 242.0
  formed: H-Cl in Cl 431.1, C-Cl in FC(Cl)Br 338.3